Distorted molecules, calculated positions (Å) and forces (eV/Å, ±0.009). Atoms in the order of the SMILES, hydrogens last

CC/C=C/C(=O)OCOC(F)(F)F

Energy above the relaxed shape: 1.982 eV

C1: at (-0.688, -0.842, -4.159); force (3.585, 3.125, 1.005)
C2: at (-0.810, 0.343, -3.079); force (-0.401, -0.967, -0.810)
C3: at (0.075, 0.057, -1.881); force (-3.994, 0.693, 0.066)
C4: at (-0.420, -0.031, -0.616); force (2.605, 0.739, -3.360)
C5: at (0.554, -0.184, 0.403); force (2.303, -3.969, 2.965)
O6: at (1.782, -0.487, 0.388); force (-4.013, 2.078, -0.443)
O7: at (-0.227, -0.454, 1.591); force (3.654, 0.712, 0.303)
C8: at (0.710, -0.677, 2.702); force (-5.673, -1.873, 3.393)
O9: at (1.107, 0.472, 3.330); force (3.120, 1.245, -1.969)
C10: at (0.420, 1.201, 4.184); force (-1.744, -0.838, -1.856)
F11: at (-0.833, 1.452, 3.642); force (1.223, 0.321, 1.252)
F12: at (1.066, 2.331, 4.395); force (-0.625, -0.464, 0.331)
F13: at (0.264, 0.481, 5.269); force (-0.548, 0.631, 1.400)
H14: at (-1.201, -0.576, -5.035); force (-0.814, 0.136, -1.087)
H15: at (-0.964, -1.760, -3.766); force (-0.582, -1.638, 0.654)
H16: at (0.453, -0.847, -4.423); force (-2.026, -0.367, 0.327)
H17: at (-0.437, 1.269, -3.555); force (-0.115, -0.413, 0.149)
H18: at (-1.889, 0.530, -2.844); force (0.943, -0.273, 0.173)
H19: at (1.066, -0.038, -2.143); force (2.215, -0.164, 0.098)
H20: at (-1.445, -0.023, -0.428); force (-1.277, 0.245, 0.557)
H21: at (-0.022, -1.217, 3.557); force (1.792, 0.845, -2.506)
H22: at (1.546, -1.318, 2.521); force (0.371, 0.196, -0.642)

Bond to hydrogen, length, relaxed length, force on H away from its neighbour:
C1–H14 1.049 1.088 1.340
C1–H15 1.036 1.088 1.855
C1–H16 1.171 1.090 -2.046
C2–H17 1.106 1.092 -0.449
C2–H18 1.120 1.091 -0.918
C3–H19 1.029 1.085 2.122
C4–H20 1.042 1.081 1.358
C8–H21 1.248 1.084 -3.133
C8–H22 1.069 1.083 0.281

NC(=O)[C@@](N)(O)CC(F)(F)F

Energy above the relaxed shape: 0.431 eV

N1: at (0.782, 1.237, -1.954); force (0.702, 0.678, -1.684)
C2: at (-0.359, 1.085, -1.279); force (3.633, -1.255, 1.119)
O3: at (-1.426, 1.293, -1.721); force (-3.622, 0.697, -0.925)
C4: at (-0.110, 0.440, 0.110); force (-2.518, 1.583, 0.542)
N5: at (1.069, 0.932, 0.707); force (0.460, 1.871, -1.721)
O6: at (-1.252, 0.890, 0.892); force (-0.534, -0.178, -0.927)
C7: at (-0.128, -1.057, -0.075); force (0.530, 0.096, 2.591)
C8: at (-0.232, -1.874, 1.237); force (-0.293, -0.428, -1.258)
F9: at (-0.033, -3.181, 0.917); force (0.358, 0.443, 0.199)
F10: at (0.635, -1.532, 2.181); force (0.632, 0.050, 0.035)
F11: at (-1.420, -1.831, 1.794); force (-0.759, 0.250, 0.149)
H12: at (0.771, 1.623, -2.903); force (-0.124, -0.311, 0.843)
H13: at (1.656, 1.154, -1.483); force (0.267, -0.057, 0.278)
H14: at (0.969, 1.931, 0.937); force (-0.075, -0.765, -0.336)
H15: at (1.278, 0.487, 1.535); force (0.471, -1.297, 2.003)
H16: at (-1.971, 1.135, 0.246); force (1.045, -0.450, 0.771)
H17: at (-0.954, -1.350, -0.645); force (-1.135, -0.381, -0.975)
H18: at (0.784, -1.333, -0.526); force (0.962, -0.546, -0.704)

Bond to hydrogen, length, relaxed length, force on H away from its neighbour:
N1–H12 1.025 1.003 -0.897
N1–H13 0.996 1.004 0.370
N5–H14 1.030 1.014 -0.810
N5–H15 0.963 1.011 2.424
O6–H16 0.997 0.969 -1.364
C7–H17 1.045 1.089 1.535
C7–H18 1.054 1.088 1.276